## Enthalpies of isomers of C13H11NO2S (calculated, gas phase, 298.15 K, machine-learned potential, ±0.3 kcal/mol)

isomer: enthalpy above the lowest of these (kcal/mol)
O=[N+]([O-])c1ccc([C@@H]2C[C@H]2c2cccs2)cc1: 0.0
O=[N+]([O-])c1ccc([C@@H]2C[C@@H]2c2cccs2)cc1: 0.1